**Snake cut from germanium, Ge21H36, heated, 1.5 ps at each temperature, computed**

| temperature (K) | bonds left from before heating | pieces | outcome |
| --- | --- | --- | --- |
| 300 | 100% | 1 | holds its shape |
| 700 | 100% | 1 | bends but holds |
| 1100 | 100% | 1 | holds its shape |
| 1600 | 100% | 1 | bends but holds |
| 2200 | 100% | 1 | holds its shape |

**Snowman cut from table salt, Na27Cl27, heated, 1.5 ps at each temperature**

temperature (K): 300, 700, 1100, 1600, 2200
bonds left from before heating: 98%, 93%, 73%, 55%, 28%
pieces: 1, 1, 1, 1, 1
outcome: holds its shape, bends but holds, rearranges, loses its order, loses its order